## Isomers (computed, gas phase, 298.15 K, from a machine-learned potential, ±3 kJ/mol)

### C13H13NO3

isomer: enthalpy above the lowest of these (kJ/mol)
O=CN(COc1ccccc1)Cc1ccco1: 89
C=C(C)[C@@H]1C(=O)NC(=O)[C@H]1Oc1ccccc1: 0
O=[N+]([O-])c1ccc(/C(=C/[C@@H]2CO2)C2CC2)cc1: 499
N#Cc1ccc(C(=O)CCC(=O)CCO)cc1: 21
COc1ccc(-c2ccc(NC(C)=O)o2)cc1: 37

### C9H17N3O4

CN[C@@](C)(O[C@@H]1CCC[C@@H]1[N+](=O)[O-])C(N)=O: 232
COC(=O)[C@@H]1CCN(CCO)CN1C(N)=O: 0
C=C[C@@H]1CN[C@@](N)([N+](=O)[O-])[C@H](CCO)OC1: 386

### C7H11N3O4S

CC(=O)[C@@H](Oc1nc(N)c[nH]1)S(C)(=O)=O: 0
O=S(=O)(N[C@@H]1NCCCO1)c1cocn1: 72
O=[N+]([O-])[C@@H]1SCC[C@H]2NCC[C@]21[N+](=O)[O-]: 447
O=S(=O)(N[C@@H]1CNCOC1)c1ccno1: 187
COCc1nnc(C)c(O)c1S(N)(=O)=O: 63